Calculated reaction enthalpies from bond strengths (gas phase, 298.15 K, bond dissociation enthalpies in kJ/mol, machine-learned potential, ±2 kJ/mol)

CC(=O)CC(C=O)C=CN + OO (hydrogen peroxide) -> O (water) + CC(=O)CC(C=CN)C(=O)O
Broken: H-C in CC(=O)CC(C=O)C=CN 380.3, O-O in OO (hydrogen peroxide) 209.5
Formed: H-O in O (water) 496.4, C-O in CC(=O)CC(C=CN)C(=O)O 457.9
ΔH = 589.8 - 954.3 = -364.5 kJ/mol

CC(C)(C)C=CC(C=O)CO + Cl (hydrogen chloride) -> CC(C)(C=CC(C=O)CO)CCl + [H][H] (hydrogen)
Broken: C-H in CC(C)(C)C=CC(C=O)CO 428.6, Cl-H in Cl (hydrogen chloride) 431.1
Formed: C-Cl in CC(C)(C=CC(C=O)CO)CCl 357.1, H-H in [H][H] (hydrogen) 435.4
ΔH = 859.7 - 792.5 = 67.2 kJ/mol